## Conformers, computed (isolated molecules, atoms numbered as in the SMILES, hydrogens last, ±0.1 kcal/mol)

### C#C[C@@H]1[C@H](B(O)O)CCCC[C@@]1(C)C(=O)OCNC

conformer	shape	ΔE (kcal/mol)
1	C3-C4-B5-O6 40°; C4-B5-O6-H23 -4°; C4-B5-O7-H24 -176°; C11-C12-C14-O15 -117°; C12-C14-O16-C17 178°	0.00
2	C3-C4-B5-O6 71°; C4-B5-O6-H23 3°; C4-B5-O7-H24 5°; C11-C12-C14-O15 153°; C12-C14-O16-C17 -176°	2.67
3	C3-C4-B5-O6 63°; C4-B5-O6-H23 0°; C4-B5-O7-H24 4°; C11-C12-C14-O15 -25°; C12-C14-O16-C17 177°	3.33
4	C3-C4-B5-O6 34°; C4-B5-O6-H23 -1°; C4-B5-O7-H24 3°; C11-C12-C14-O15 58°; C12-C14-O16-C17 -180°	3.49
5	C3-C4-B5-O6 8°; C4-B5-O6-H23 178°; C4-B5-O7-H24 -178°; C11-C12-C14-O15 7°; C12-C14-O16-C17 -179°	7.73

### C#C[C@@H]1[C@H](B(O)O)CCCC[C@]1(C)C(=O)OCNC

conformer	shape	ΔE (kcal/mol)
1	C3-C4-B5-O6 -45°; C4-B5-O6-H23 1°; C4-B5-O7-H24 177°; C11-C12-C14-O15 -2°; C12-C14-O16-C17 176°	0.00
2	C3-C4-B5-O6 140°; C4-B5-O6-H23 -3°; C4-B5-O7-H24 0°; C11-C12-C14-O15 -4°; C12-C14-O16-C17 176°	2.62
3	C3-C4-B5-O6 149°; C4-B5-O6-H23 177°; C4-B5-O7-H24 -1°; C11-C12-C14-O15 177°; C12-C14-O16-C17 -177°	3.22
4	C3-C4-B5-O6 -148°; C4-B5-O6-H23 -177°; C4-B5-O7-H24 179°; C11-C12-C14-O15 5°; C12-C14-O16-C17 178°	5.25
5	C3-C4-B5-O6 -154°; C4-B5-O6-H23 -177°; C4-B5-O7-H24 178°; C11-C12-C14-O15 7°; C12-C14-O16-C17 176°	5.99